# Enthalpies of homolysis of N#CC=CC=C=O, calculated (gas phase, 298.15 K, ±0.019 eV)

bond,radicals formed,enthalpy of homolysis (eV)
C-H,N#CC=C[C]=C=O + [H],4.324
C-H,N#C[C]=CC=C=O + [H],4.734
C-H,N#CC=[C]C=C=O + [H],4.747
C-C,[CH]=CC#N + [CH]=C=O,4.870
C-C,[C]#N + [CH]=CC=C=O,5.879